## Computed vibrations (isolated molecules, harmonic)

### O=C(/C=C/[C@@H](O)CCO)[N+](=O)[O-], C6H9NO5

Harmonic vibrations (cm^-1): 28, 39, 46, 72, 126, 151, 158, 239, 257, 269, 293, 328, 355, 419, 440, 492, 549, 606, 659, 734, 800, 850, 856, 883, 910, 962, 999, 1026, 1100, 1111, 1152, 1194, 1222, 1242, 1256, 1312, 1313, 1334, 1366, 1391, 1407, 1445, 1467, 1476, 1530, 1599, 1697, 1829, 2954, 3019, 3047, 3071, 3103, 3164, 3225, 3755, 3861
Zero-point energy: 100.3 kcal/mol
Entropy at 298.15 K (vibrations below 60 cm^-1 counted as 60): 473.3 J/(mol K)
Rotational constants (GHz): 2.149, 0.382, 0.350

### O=C(/C=C\[C@@H](O)CCO)[N+](=O)[O-], C6H9NO5

Harmonic vibrations (cm^-1): 15, 35, 40, 101, 127, 176, 198, 238, 274, 296, 347, 369, 379, 444, 490, 513, 532, 551, 585, 726, 801, 830, 858, 872, 917, 974, 1020, 1041, 1068, 1100, 1111, 1124, 1206, 1229, 1252, 1305, 1316, 1341, 1359, 1379, 1410, 1448, 1465, 1475, 1530, 1625, 1662, 1838, 3014, 3024, 3055, 3074, 3115, 3176, 3253, 3767, 3862
Zero-point energy: 100.5 kcal/mol
Entropy at 298.15 K (vibrations below 60 cm^-1 counted as 60): 463.5 J/(mol K)
Rotational constants (GHz): 2.133, 0.425, 0.373

### O=C(/C=C\[C@@H](O)CCl)CF, C6H8ClFO2

Harmonic vibrations (cm^-1): 29, 57, 70, 118, 158, 170, 213, 261, 348, 382, 418, 439, 496, 512, 602, 701, 730, 795, 848, 884, 1017, 1024, 1047, 1052, 1097, 1122, 1196, 1215, 1241, 1269, 1273, 1291, 1369, 1390, 1393, 1459, 1470, 1482, 1667, 1741, 3059, 3072, 3101, 3131, 3171, 3182, 3217, 3804
Zero-point energy: 85.5 kcal/mol
Entropy at 298.15 K (vibrations below 60 cm^-1 counted as 60): 437.2 J/(mol K)
Rotational constants (GHz): 2.510, 0.479, 0.423

### O=C(/C=C/[C@@H](O)CCl)[N+](=O)[O-], C5H6ClNO4

Harmonic vibrations (cm^-1): 10, 28, 75, 76, 138, 146, 215, 265, 269, 359, 382, 416, 465, 493, 524, 613, 739, 778, 807, 861, 884, 891, 972, 1021, 1050, 1085, 1165, 1214, 1240, 1276, 1315, 1322, 1358, 1376, 1432, 1477, 1627, 1687, 1855, 2994, 3092, 3162, 3170, 3266, 3807
Zero-point energy: 73.5 kcal/mol
Entropy at 298.15 K (vibrations below 60 cm^-1 counted as 60): 451.3 J/(mol K)
Rotational constants (GHz): 3.010, 0.320, 0.297

### O=C(/C=C/[C@@H](O)CCl)c1ccccc1, C11H11ClO2

Harmonic vibrations (cm^-1): 21, 36, 56, 73, 114, 130, 186, 209, 238, 262, 322, 388, 395, 409, 427, 478, 506, 606, 624, 682, 689, 704, 760, 794, 852, 864, 880, 883, 952, 966, 998, 1011, 1014, 1018, 1037, 1050, 1063, 1106, 1159, 1175, 1198, 1206, 1233, 1256, 1281, 1318, 1325, 1341, 1364, 1382, 1430, 1476, 1482, 1530, 1628, 1648, 1685, 1728, 2997, 3094, 3164, 3169, 3184, 3194, 3201, 3209, 3214, 3228, 3806
Zero-point energy: 123.1 kcal/mol
Entropy at 298.15 K (vibrations below 60 cm^-1 counted as 60): 488.5 J/(mol K)
Rotational constants (GHz): 1.927, 0.201, 0.186

### O=C(/C=C/[C@@H](O)CF)C1CC1, C8H11FO2

Harmonic vibrations (cm^-1): 29, 38, 72, 94, 122, 150, 241, 250, 273, 285, 365, 393, 434, 509, 589, 643, 708, 765, 812, 839, 856, 911, 923, 938, 1007, 1045, 1060, 1095, 1097, 1107, 1116, 1127, 1140, 1209, 1217, 1231, 1236, 1273, 1303, 1313, 1349, 1410, 1435, 1439, 1461, 1500, 1504, 1695, 1724, 3023, 3068, 3135, 3152, 3156, 3166, 3179, 3212, 3246, 3260, 3824
Zero-point energy: 112.6 kcal/mol
Entropy at 298.15 K (vibrations below 60 cm^-1 counted as 60): 451.3 J/(mol K)
Rotational constants (GHz): 2.628, 0.407, 0.388